Geometry (calculated, isolated molecules, Å, at the energy minimum):

20
C7H10N2O
C 0.7376 0.3446 0.3455
C -0.5312 1.5595 -1.4802
H -0.1557 2.7201 0.8729
H -1.6565 -0.7175 -0.6203
H -1.2988 2.3437 2.0906
C 0.1608 0.3347 -1.0906
O -0.9664 -0.1011 1.9800
N -1.0644 2.5485 -1.7569
H 0.6106 -2.6576 -0.9404
H -0.9159 -1.2602 -2.1251
H -0.5423 -2.5018 0.3780
H 2.1429 -1.2571 0.0970
C 0.1092 -1.9444 -0.2885
C 1.1446 -1.1209 0.5123
C -0.7077 -0.9298 -1.1102
H 1.5786 1.0337 0.4241
C -0.3261 0.7320 1.3665
H 1.1692 -1.4025 1.5609
H 1.0020 0.2073 -1.7754
N -0.4906 2.0687 1.5599

Structure: N#C[C@@H]1CCC[C@@H]1C(N)=O

29
C13H15N
H 0.1626 -0.8475 1.5448
C 1.6190 -0.2160 -2.2617
C -1.1390 -0.7672 -0.8874
C -1.0517 1.7501 -0.8797
C 0.2246 -1.3707 -0.5366
C 0.4633 -1.7011 0.9350
C -2.2386 1.8722 1.6262
H -0.6019 1.7073 -1.8643
H 2.3740 -1.5177 1.9776
H 2.9933 -1.9696 -0.8886
C -1.2726 2.9826 -0.2740
H -0.1182 -2.5617 1.2629
H 0.3430 -2.2864 -1.1253
H -2.7086 1.9131 2.5988
H 2.2195 -2.9879 1.0403
H -2.0399 4.0037 1.4533
H 1.2911 0.4841 -0.3404
C 1.9828 -1.9257 1.0480
C -2.0145 0.6420 1.0172
C 1.4377 -0.4779 -0.8377
C 2.6077 -1.2324 -0.1857
C -1.8641 3.0467 0.9829
H -2.3172 -0.2684 1.5192
H -1.1984 -0.6572 -1.9721
H -1.9119 -1.4818 -0.5978
H 3.4265 -0.5636 0.0688
N 1.7341 -0.0232 -3.3969
C -1.4136 0.5632 -0.2397
H -0.9891 3.8910 -0.7869

Structure: N#C[C@@H]1CCC[C@H]1Cc1ccccc1

16
C6H8ClN
C -2.3224 0.1834 0.4145
C 1.2947 -0.6943 0.2893
H -0.7048 0.9793 -1.4876
H -0.2108 2.1506 -0.2748
C -0.1586 -1.1162 0.4305
C -0.8691 0.2359 0.5317
H -0.6341 0.6324 1.5228
C -0.1798 1.0978 -0.5430
N -3.4749 0.1629 0.3244
C 1.2572 0.5353 -0.6370
H 1.6587 -0.4167 1.2807
H 1.9194 -1.5005 -0.0849
H 1.4770 0.2451 -1.6613
H -0.3614 -1.7736 1.2697
H 2.0008 1.2706 -0.3392
Cl -0.6918 -1.9920 -1.0360

Structure: N#C[C@@H]1CCC[C@@H]1Cl